**Electron affinities of radicals (computed, isolated molecules, 298.15 K, machine-learned potential, ±2 kJ/mol)**

radical: anion | electron affinity (kJ/mol)
- CCC[C](C(=O)O)C(C)C: CCC[C-](C(=O)O)C(C)C | 156
- C[C](CP(C)C)C(=O)O: C[C-](CP(C)C)C(=O)O | 161
- C[C](CN)C(=O)O: C[C-](CN)C(=O)O | 162
- C[C](S)C(=O)O: C[C-](S)C(=O)O | 166
- CC(C)C[CH]C(=O)O: CC(C)C[CH-]C(=O)O | 167
- C[C](Oc1ccccc1)C(=O)O: C[C-](Oc1ccccc1)C(=O)O | 167
- C[C](Cl)C(=O)O: C[C-](Cl)C(=O)O | 174
- CC[C](C(=O)O)c1ccco1: CC[C-](C(=O)O)c1ccco1 | 184
- C[C](CC#N)C(=O)O: C[C-](CC#N)C(=O)O | 207
- C[C](CC(=O)O)C(=O)O: C[C-](CC(=O)O)C(=O)O | 210
- CC([CH]C#N)C(=O)O: CC([CH-]C#N)C(=O)O | 226
- CC([CH]C(=O)O)C(=O)O: CC([CH-]C(=O)O)C(=O)O | 260
- CC([S])C(=O)O: CC([S-])C(=O)O | 291
- CC(C)CCC([O])=O: CC(C)CCC(=O)[O-] | 327
- CCCC(C([O])=O)C(C)C: CCCC(C(=O)[O-])C(C)C | 333
- CC(CP(C)C)C([O])=O: CC(CP(C)C)C(=O)[O-] | 344
- CC(CN)C([O])=O: CC(CN)C(=O)[O-] | 344
- CCC(C([O])=O)c1ccco1: CCC(C(=O)[O-])c1ccco1 | 350
- CC(CCl)C([O])=O: CC(CCl)C(=O)[O-] | 364
- CC(S)C([O])=O: CC(S)C(=O)[O-] | 365
- CC(Cl)C([O])=O: CC(Cl)C(=O)[O-] | 366
- CC(Oc1ccccc1)C([O])=O: CC(Oc1ccccc1)C(=O)[O-] | 369
- CC(C)CC(CCl)C([O])=O: CC(C)CC(CCl)C(=O)[O-] | 369
- CC(CC#N)C([O])=O: CC(CC#N)C(=O)[O-] | 381
- CC(CC(=O)O)C([O])=O: CC(CC(=O)O)C(=O)[O-] | 422
- CC(CC([O])=O)C(=O)O: CC(CC(=O)[O-])C(=O)O | 424